## Tautomeric equilibria (computed, isolated molecules, 298.15 K, from a machine-learned potential, ±2 kJ/mol)

tautomer A: tautomer B; ΔH (A to B) (kJ/mol); ΔG (A to B) (kJ/mol); B at equilibrium (%)
CC(C)c1cc(C(=O)O)[nH]n1: CC(C)C1=CC(=C(O)O)N=N1; 132.8; 134.2; <1
CC(C)c1cc(C(=O)O)[nH]n1: CC(C)c1cc(C(=O)O)n[nH]1; 5.7; 6.1; 8
CC(C)c1cc(C(=O)O)[nH]n1: CC(C)C1=CC(C(=O)O)N=N1; 129.1; 128.8; <1
CC(C)c1cc(C(=O)O)n[nH]1: CC(C)C1=CC(C(=O)O)N=N1; 123.4; 122.7; <1
CC(C)c1cc(C(=O)O)n[nH]1: CC(C)c1cc(C(=O)O)[nH]n1; -5.7; -6.1; 92
CC(C)c1cc(C(=O)O)n[nH]1: CC(C)C1=CC(=C(O)O)N=N1; 127.1; 128.2; <1
CC(C)c1cc(C(C)(C)C)[nH]n1: CC(C)c1cc(C(C)(C)C)n[nH]1; 1.4; 1.7; 34
CC(C)c1cc(C(F)(F)F)n[nH]1: CC(C)c1cc(C(F)(F)F)[nH]n1; 3.8; 3.5; 19